**Computed acidities (gas phase, 298.15 K, machine-learned potential, ±3 kJ/mol)**

**CC1SCCCC1NN**

ion formed	atom	deprotonation enthalpy (kJ/mol)
CC1SCCCC1[N-]N	N	1608.9
CC1SCCCC1N[NH-]	N	1616.6

**CC1c2ccccc2CC(S)NC1NC(=O)c1nccnn1**

ion formed	atom	deprotonation enthalpy (kJ/mol)
CC1c2ccccc2CC(S)NC1[N-]C(=O)c1nccnn1	N	1444.1
CC1c2ccccc2CC([S-])NC1NC(=O)c1nccnn1	S	1444.2

**CC1c2n[nH]nc2OC1(C)Cl**

ion formed	atom	deprotonation enthalpy (kJ/mol)
CC1c2n[n-]nc2OC1(C)Cl	N	1423.4

**CC=C(NN)C1CN1**

ion formed	atom	deprotonation enthalpy (kJ/mol)
CC=C([N-]N)C1CN1	N	1524.4
CC=C(NN)C1C[N-]1	N	1576.4
CC=C(N[NH-])C1CN1	N	1587.2

**CC=C(c1n[nH]c(C(C)(C)C(=O)O)n1)C(CO)(OC)C(C)=O**

ion formed	atom	deprotonation enthalpy (kJ/mol)
CC=C(c1n[nH]c(C(C)(C)C(=O)[O-])n1)C(CO)(OC)C(C)=O	O	1346.9
CC=C(c1n[n-]c(C(C)(C)C(=O)O)n1)C(CO)(OC)C(C)=O	N	1362.6
[CH2-]C(=O)C(CO)(OC)C(=CC)c1n[nH]c(C(C)(C)C(=O)O)n1	C	1499.3

**CC=CC(=NOCNC(C)=O)c1nnon1**

ion formed	atom	deprotonation enthalpy (kJ/mol)
CC=CC(=NOC[N-]C(C)=O)c1nnon1	N	1456.0
[CH2-]C(=O)NCON=C(C=CC)c1nnon1	C	1522.7

**CC=CC[Si](C)(CCCN)c1cccc(Br)c1**

ion formed	atom	deprotonation enthalpy (kJ/mol)
CC=CC[Si](C)(CCC[NH-])c1cccc(Br)c1	N	1608.7